**Geometry, calculated (isolated molecules, Å, at the energy minimum)**

**CS[C@@]12C[C@@H](C)[C@H](N(C)C)CCC[C@@H]1CCN2, C14H28N2S**

45
CS[C@@]12C[C@@H](C)[C@H](N(C)C)CCC[C@@H]1CCN2
C -3.391 0.700 0.197
C -3.250 1.566 1.458
C -1.113 0.696 1.002
H 1.229 -1.532 1.832
H 0.226 -1.209 -0.627
H 3.821 -0.460 -0.655
C 1.474 0.139 0.457
H -1.492 2.166 2.400
C 0.357 1.113 0.866
H -3.584 1.010 2.338
C 3.459 -1.113 -1.446
H -2.473 1.299 -2.098
C 0.877 0.331 -2.004
H -1.879 -0.706 -0.482
H 0.757 -3.021 -1.815
N 2.156 -1.649 -1.105
H 0.349 1.957 0.175
H 4.161 -1.940 -1.547
H -0.951 -0.556 -2.684
H -1.030 -1.016 4.380
H -3.951 -0.205 0.419
H 3.471 -0.549 -2.391
H -1.202 2.138 -1.253
C -1.948 0.361 -0.262
H 1.598 -2.151 -3.113
C -0.833 -0.216 3.670
H -0.582 0.991 -3.411
C -1.558 1.140 -1.524
H 2.442 -3.400 -2.189
C -0.572 0.447 -2.463
C 1.134 -0.632 -0.822
H 2.158 -0.172 2.481
H 1.267 1.326 -1.770
H 2.882 -1.267 1.304
H 0.230 0.014 3.689
H -1.411 0.657 3.974
S -1.361 -0.817 2.061
H 2.311 0.803 0.210
H -3.919 1.234 -0.590
H 0.647 1.543 1.831
N -1.822 1.858 1.496
C 1.714 -2.593 -2.111
H -3.817 2.494 1.397
C 1.960 -0.766 1.587
H 1.457 -0.016 -2.862

Rotational constants (GHz): 0.665, 0.330, 0.263

**CS[C@@]12C[C@H](C)[C@@H](N(C)C)CCC[C@@H]1CCN2, C14H28N2S**

45
CS[C@@]12C[C@H](C)[C@@H](N(C)C)CCC[C@@H]1CCN2
N -0.756 2.159 -1.980
H -1.036 -2.186 3.975
C 0.555 0.943 1.955
H 0.838 -0.892 -0.030
C 1.163 -2.297 2.411
C -0.229 -1.123 -0.088
H -0.734 -0.231 3.208
H 1.313 -1.563 3.217
C -0.784 -1.256 1.334
H -0.788 -0.877 -3.660
H -0.535 0.740 -4.370
C 0.193 3.199 -2.367
C -0.925 0.041 -0.811
H -0.572 2.440 0.843
C -0.043 -0.156 -3.992
H 0.015 -2.304 -1.874
C 1.257 3.116 -1.262
H 1.914 1.217 -0.406
H 0.146 -3.241 -0.378
H -1.434 -2.702 -0.936
H -0.306 4.166 -2.401
H -1.850 -1.484 1.229
H -1.384 1.881 -2.722
H 1.520 -3.262 2.771
H 0.646 3.003 -3.343
H 1.441 0.341 1.749
C -0.379 -2.425 -0.866
C -0.681 0.051 2.155
H -1.583 -0.357 -1.590
H 0.531 -0.596 -4.804
H 0.749 1.425 2.916
H -0.645 -3.836 3.480
H -2.058 -3.029 2.794
H 1.173 3.960 -0.579
H 2.257 3.131 -1.688
C -1.030 -2.882 3.121
H 1.781 -2.007 1.563
C 0.008 1.061 -1.441
H -1.571 0.660 1.982
H -1.576 0.597 -0.135
N -0.222 -2.433 2.007
S 1.131 0.245 -2.690
C 0.454 2.069 0.911
C 0.989 1.791 -0.499
H 1.048 2.903 1.289

Rotational constants (GHz): 0.727, 0.296, 0.243

**CS[C@@]12C[C@@H](/C=N/c3nccc(Cl)c3F)S[C@@H]1S[C@H]2N(C)C, C14H17ClFN3S3**

39
CS[C@@]12C[C@@H](/C=N/c3nccc(Cl)c3F)S[C@@H]1S[C@H]2N(C)C
C 2.504 -3.213 -0.950
H 2.284 0.448 0.552
H -0.481 -2.953 -1.247
H -2.620 6.029 -2.309
C -2.061 -0.662 0.850
C -2.059 2.845 -0.274
H -0.710 -1.528 2.269
C -1.381 5.086 -0.828
N -1.850 1.706 0.519
C 3.442 -3.317 1.239
H -2.781 -0.589 1.666
H 3.518 -2.810 2.199
C -0.694 -2.657 -0.223
C 1.267 -2.423 0.998
S 0.654 -0.389 -0.996
H 4.428 -3.342 0.780
N -3.071 2.899 -1.136
Cl -0.320 6.418 -0.619
S -2.427 -2.182 -0.085
H 1.451 -2.124 2.028
H -2.596 0.497 -0.993
S 0.039 -3.870 0.962
C -2.186 0.586 0.012
C -3.249 4.020 -1.838
C 1.517 0.896 -0.076
H 2.169 -4.256 -0.898
H -0.240 0.097 1.735
H 1.996 1.531 -0.818
C -2.439 5.139 -1.726
F -0.188 3.845 0.771
C 0.190 -1.530 0.325
C -0.656 -0.856 1.412
H -4.087 4.024 -2.522
H 3.113 -4.352 1.410
N 2.527 -2.595 0.368
C -1.194 3.929 -0.093
H 3.512 -3.184 -1.359
H 1.854 -2.657 -1.617
H 0.826 1.496 0.513

Rotational constants (GHz): 0.442, 0.105, 0.092

**CS[C@@]12C[C@@H](/C=N\c3nccc(Cl)c3F)S[C@@H]1S[C@H]2N(C)C, C14H17ClFN3S3**

39
CS[C@@]12C[C@@H](/C=N\c3nccc(Cl)c3F)S[C@@H]1S[C@H]2N(C)C
S 2.619 -1.661 0.218
C 0.565 -1.970 -1.614
C -1.857 -4.002 -0.923
S 2.504 0.837 2.149
N -0.530 -2.380 -2.114
C -3.897 -3.315 0.097
H -0.771 2.056 -2.749
F -0.962 -4.934 -1.240
S 1.085 1.172 -1.622
H 2.805 2.852 -0.533
H 1.379 -1.764 -2.299
H 1.043 5.000 1.727
H 3.396 3.329 1.078
C 2.589 0.128 0.447
C 1.192 0.668 0.109
H -0.006 3.750 2.409
H -4.801 -3.535 0.643
H 0.434 -2.630 0.405
H 0.182 -0.588 1.518
C -1.629 -2.673 -1.299
C 0.835 -1.771 -0.137
H -4.261 -1.214 -0.081
C 2.593 3.457 0.342
H 3.406 0.577 -0.114
H -1.300 0.719 -1.714
Cl -3.283 -5.954 0.248
H -0.927 2.328 -1.007
C -2.998 -4.329 -0.219
H 0.184 1.657 1.799
H 1.712 3.813 2.862
H 2.560 4.499 0.031
C 0.997 3.959 2.041
C -0.661 1.598 -1.769
N 1.295 3.105 0.901
C -3.589 -2.030 -0.311
C 1.110 1.738 1.231
N -2.485 -1.702 -0.993
C 0.236 -0.482 0.433
H -0.766 -0.308 0.048

Rotational constants (GHz): 0.432, 0.108, 0.103